Cube of single atoms of C and N, C17N2, computed

Start (Å):
C 0.09 0.02 0.09
C 1.57 -0.10 0.03
C 2.93 0.01 0.09
C 3.14 1.29 -0.00
C 3.24 2.79 0.11
C 1.96 3.16 -0.12
C 0.48 3.11 0.01
C 0.00 2.15 0.05
C -0.11 -0.05 2.30
C 2.21 0.12 3.19
C 3.13 0.54 3.04
C 3.33 2.03 3.20
C 2.93 3.12 3.12
C 1.39 3.22 3.17
C 0.06 2.98 3.19
C 0.14 1.44 3.16
N 3.16 -0.03 1.52
C 3.09 3.26 1.50
N 0.04 3.24 1.53

Relaxed: C17N2
Energy released: 37.1 eV, ±2%

* * *

Spiral of single atoms of C, H and S, C9H10S10

Start (Å):
S -0.32 0.79 -0.04
H -1.20 -0.18 -0.06
C -0.95 -1.22 -0.08
S 0.21 -1.96 0.08
H 1.30 -1.58 0.01
C 2.29 -0.72 0.02
S 2.42 0.52 0.07
H 2.05 1.58 -0.06
C 1.29 2.57 0.12
S 0.09 3.02 -0.04
H -1.16 2.96 0.08
C -2.31 2.45 0.00
S -3.28 1.43 0.00
H -3.65 0.33 -0.05
C -3.70 -1.00 0.02
S -3.30 -2.23 -0.06
H -2.39 -3.11 -0.04
C -1.31 -3.87 -0.00
S -0.04 -4.19 -0.01
H 1.09 -4.35 -0.04
C 2.29 -3.80 0.01
S 3.33 -3.19 -0.08
H 4.20 -2.24 -0.05
C 4.67 -1.11 0.06
S 4.91 0.17 -0.02
H 4.90 1.44 0.06
C 4.39 2.72 0.02
S 3.63 3.70 0.00
H 2.81 4.60 -0.01

Relaxed: C3H3S3, C2H2S2, CH2S2, CH2S, CHS and CS
Energy released: 1742 kcal/mol, ±2%

Heated to 2200 K, 1.5 ps at each temperature: C4H5S5, C2H2S2, CH2S, CHS and CS